Computed positions (Å), relaxed molecules. Atoms in the order of the SMILES, hydrogens last

Positions:
C1 0.37 -2.77 1.49
C2 -0.54 -1.90 1.04
C3 -1.91 -2.35 0.62
C4 -0.27 -0.42 0.93
C5 1.13 0.06 1.28
C6 1.18 1.50 0.73
C7 0.13 1.56 -0.40
C8 0.70 2.06 -1.71
N9 -0.34 2.14 -2.73
C10 -0.45 0.15 -0.49
H11 0.14 -3.83 1.56
H12 1.36 -2.46 1.80
H13 -2.06 -3.41 0.82
H14 -2.08 -2.17 -0.44
H15 -2.68 -1.79 1.16
H16 -0.99 0.09 1.58
H17 1.86 -0.56 0.76
H18 1.35 0.00 2.34
H19 2.18 1.74 0.36
H20 0.95 2.22 1.52
H21 -0.68 2.25 -0.11
H22 1.11 3.06 -1.57
H23 1.54 1.40 -1.99
H24 -0.69 1.22 -2.95
H25 0.03 2.53 -3.59
H26 -1.49 0.14 -0.83
H27 0.14 -0.46 -1.18

Bonds of each atom but hydrogen, with their lengths:
C1: C2 1.34, H11 1.09, H12 1.08
C2: C1 1.34, C3 1.50, C4 1.51
C3: C2 1.50, H13 1.09, H14 1.09, H15 1.09
C4: C2 1.51, C5 1.52, C10 1.54, H16 1.10
C5: C4 1.52, C6 1.54, H17 1.09, H18 1.08
C6: C5 1.54, C7 1.54, H19 1.09, H20 1.09
C7: C6 1.54, C8 1.51, C10 1.53, H21 1.10
C8: C7 1.51, N9 1.46, H22 1.09, H23 1.10
N9: C8 1.46, H24 1.01, H25 1.01
C10: C4 1.54, C7 1.53, H26 1.09, H27 1.09

Double bond: C1=C2

SMILES: C=C(C)[C@H]1CC[C@@H](CN)C1


Positions:
O1 0.87 -1.65 -1.59
C2 1.62 -1.14 -0.80
C3 2.44 0.09 -1.08
C4 1.55 1.29 -1.26
C5 0.45 1.42 -2.07
C6 -0.13 2.72 -1.99
C7 0.53 3.54 -1.13
S8 1.86 2.75 -0.41
O9 1.83 -1.59 0.45
C10 1.01 -2.69 0.90
C11 0.06 -2.19 1.97
C12 -0.86 -1.12 1.44
C13 -0.52 0.23 1.58
C14 -1.33 1.22 1.04
C15 -2.49 0.88 0.36
C16 -2.84 -0.46 0.22
C17 -2.03 -1.45 0.76
H18 3.00 -0.09 -1.99
H19 3.14 0.26 -0.27
H20 0.07 0.61 -2.67
H21 -1.01 3.02 -2.55
H22 0.31 4.57 -0.89
H23 1.70 -3.44 1.30
H24 0.48 -3.10 0.04
H25 0.63 -1.81 2.81
H26 -0.52 -3.05 2.32
H27 0.39 0.50 2.10
H28 -1.04 2.26 1.14
H29 -3.12 1.65 -0.07
H30 -3.74 -0.73 -0.31
H31 -2.30 -2.49 0.64

Bonds of each atom but hydrogen, with their lengths:
O1: C2 1.20
C2: O1 1.20, C3 1.50, O9 1.35
C3: C2 1.50, C4 1.50, H18 1.08, H19 1.08
C4: C3 1.50, C5 1.37, S8 1.72
C5: C4 1.37, C6 1.43, H20 1.08
C6: C5 1.43, C7 1.36, H21 1.09
C7: C6 1.36, S8 1.71, H22 1.08
S8: C4 1.72, C7 1.71
O9: C2 1.35, C10 1.44
C10: O9 1.44, C11 1.52, H23 1.09, H24 1.09
C11: C10 1.52, C12 1.51, H25 1.08, H26 1.09
C12: C11 1.51, C13 1.40, C17 1.39
C13: C12 1.40, C14 1.39, H27 1.08
C14: C13 1.39, C15 1.39, H28 1.08
C15: C14 1.39, C16 1.39, H29 1.08
C16: C15 1.39, C17 1.39, H30 1.08
C17: C12 1.39, C16 1.39, H31 1.08

Double bond: O1=C2
Aromatic bonds: C4:C5, C4:S8, C5:C6, C6:C7, C7:S8, C12:C13, C12:C17, C13:C14, C14:C15, C15:C16, C16:C17

SMILES: O=C(Cc1cccs1)OCCc1ccccc1


Positions:
C1 2.94 -0.64 -1.26
C2 1.87 -0.08 -0.38
O3 2.34 0.70 0.58
C4 0.54 -0.34 -0.54
C5 -0.43 0.23 0.36
O6 -0.11 0.98 1.29
C7 -1.88 -0.11 0.13
C8 -2.79 0.56 1.14
Cl9 -4.49 0.11 0.83
H10 2.52 -1.27 -2.03
H11 3.64 -1.21 -0.66
H12 3.49 0.18 -1.72
H13 1.54 1.01 1.09
H14 0.22 -0.99 -1.34
H15 -2.15 0.19 -0.88
H16 -2.00 -1.19 0.17
H17 -2.72 1.64 1.09
H18 -2.55 0.24 2.15

Bonds of each atom but hydrogen, with their lengths:
C1: C2 1.49, H10 1.08, H11 1.08, H12 1.09
C2: C1 1.49, O3 1.32, C4 1.36
O3: C2 1.32, H13 1.00
C4: C2 1.36, C5 1.44, H14 1.08
C5: C4 1.44, O6 1.24, C7 1.51
O6: C5 1.24
C7: C5 1.51, C8 1.52, H15 1.09, H16 1.09
C8: C7 1.52, Cl9 1.79, H17 1.08, H18 1.09
Cl9: C8 1.79

Double bonds: C2=C4, C5=O6

SMILES: C/C(O)=C/C(=O)CCCl


Positions:
C1 -3.07 1.27 2.25
C2 -2.87 0.55 1.14
O3 -1.71 0.33 0.49
C4 -0.56 0.94 1.06
C5 0.63 0.66 0.21
C6 0.61 0.01 -0.96
C7 1.83 -0.28 -1.77
C8 2.15 -1.77 -1.78
O9 2.47 -2.24 -0.48
H10 -2.29 1.77 2.78
H11 -4.08 1.34 2.63
H12 -3.68 0.05 0.63
H13 -0.72 2.02 1.13
H14 -0.41 0.57 2.07
H15 1.57 1.05 0.59
H16 -0.34 -0.37 -1.32
H17 1.67 0.04 -2.81
H18 2.69 0.27 -1.38
H19 3.02 -1.97 -2.39
H20 1.31 -2.33 -2.20
H21 1.77 -1.94 0.11

Bonds of each atom but hydrogen, with their lengths:
C1: C2 1.34, H10 1.07, H11 1.08
C2: C1 1.34, O3 1.35, H12 1.08
O3: C2 1.35, C4 1.42
C4: O3 1.42, C5 1.49, H13 1.09, H14 1.09
C5: C4 1.49, C6 1.34, H15 1.09
C6: C5 1.34, C7 1.49, H16 1.08
C7: C6 1.49, C8 1.52, H17 1.10, H18 1.09
C8: C7 1.52, O9 1.42, H19 1.08, H20 1.09
O9: C8 1.42, H21 0.96

Double bonds: C1=C2, C5=C6

SMILES: C=COC/C=C/CCO


Positions:
C1 1.85 -1.45 0.61
C2 0.70 -0.78 0.47
C3 0.51 0.28 -0.50
C4 -0.62 0.98 -0.69
B5 -0.71 2.11 -1.76
O6 -1.84 2.83 -1.99
O7 0.39 2.38 -2.51
O8 -0.45 -1.00 1.21
C9 -0.49 -1.96 2.15
F10 -1.70 -1.95 2.68
F11 0.40 -1.76 3.12
F12 -0.27 -3.18 1.66
H13 2.67 -1.17 -0.03
H14 2.01 -2.24 1.33
H15 1.38 0.50 -1.11
H16 -1.47 0.74 -0.06
H17 -2.58 2.58 -1.42
H18 0.22 3.09 -3.14

Bonds of each atom but hydrogen, with their lengths:
C1: C2 1.34, H13 1.08, H14 1.08
C2: C1 1.34, C3 1.45, O8 1.39
C3: C2 1.45, C4 1.34, H15 1.09
C4: C3 1.34, B5 1.56, H16 1.08
B5: C4 1.56, O6 1.36, O7 1.36
O6: B5 1.36, H17 0.97
O7: B5 1.36, H18 0.96
O8: C2 1.39, C9 1.34
C9: O8 1.34, F10 1.32, F11 1.33, F12 1.33
F10: C9 1.32
F11: C9 1.33
F12: C9 1.33

Double bonds: C1=C2, C3=C4

SMILES: C=C(/C=C/B(O)O)OC(F)(F)F


Positions:
F1 -1.73 -2.61 1.12
C2 -2.09 -2.44 -0.23
C3 -1.07 -3.06 -1.13
C4 -0.04 -2.42 -1.68
C5 0.36 -1.02 -1.47
C6 0.88 -0.29 -2.54
C7 1.25 1.04 -2.36
C8 1.11 1.66 -1.13
C9 0.61 0.93 -0.04
C10 0.47 1.55 1.27
C11 0.04 1.08 2.48
C12 0.12 2.18 3.39
C13 0.60 3.22 2.67
O14 0.81 2.86 1.38
C15 0.24 -0.40 -0.22
H16 -2.17 -1.37 -0.41
H17 -3.06 -2.91 -0.35
H18 -1.21 -4.11 -1.36
H19 0.59 -2.97 -2.37
H20 0.99 -0.76 -3.50
H21 1.65 1.60 -3.20
H22 1.40 2.69 -0.99
H23 -0.30 0.08 2.69
H24 -0.13 2.18 4.43
H25 0.82 4.24 2.92
H26 -0.11 -0.98 0.62

Bonds of each atom but hydrogen, with their lengths:
F1: C2 1.41
C2: F1 1.41, C3 1.49, H16 1.09, H17 1.08
C3: C2 1.49, C4 1.33, H18 1.08
C4: C3 1.33, C5 1.47, H19 1.08
C5: C4 1.47, C6 1.40, C15 1.40
C6: C5 1.40, C7 1.39, H20 1.07
C7: C6 1.39, C8 1.38, H21 1.09
C8: C7 1.38, C9 1.40, H22 1.08
C9: C8 1.40, C10 1.46, C15 1.39
C10: C9 1.46, C11 1.37, O14 1.36
C11: C10 1.37, C12 1.43, H23 1.08
C12: C11 1.43, C13 1.35, H24 1.07
C13: C12 1.35, O14 1.36, H25 1.07
O14: C10 1.36, C13 1.36
C15: C5 1.40, C9 1.39, H26 1.08

Double bond: C3=C4
Aromatic bonds: C5:C6, C5:C15, C6:C7, C7:C8, C8:C9, C9:C15, C10:C11, C10:O14, C11:C12, C12:C13, C13:O14

SMILES: FC/C=C\c1cccc(-c2ccco2)c1


Positions:
C1 -4.79 0.53 -0.96
C2 -4.09 -0.56 -0.71
Cl3 -4.82 -2.14 -0.70
C4 -2.63 -0.64 -0.40
O5 -2.09 0.67 -0.42
C6 -0.76 0.76 -0.20
C7 0.10 -0.24 0.07
C8 1.53 -0.04 0.28
C9 2.25 -1.00 1.00
C10 3.61 -0.86 1.23
C11 4.29 0.26 0.76
C12 3.59 1.23 0.04
C13 2.23 1.07 -0.20
H14 -5.85 0.48 -1.16
H15 -4.30 1.49 -0.95
H16 -2.48 -1.09 0.59
H17 -2.13 -1.27 -1.14
H18 -0.44 1.79 -0.25
H19 -0.26 -1.25 0.16
H20 1.73 -1.88 1.37
H21 4.15 -1.61 1.79
H22 5.35 0.38 0.94
H23 4.10 2.09 -0.35
H24 1.71 1.81 -0.80

Bonds of each atom but hydrogen, with their lengths:
C1: C2 1.32, H14 1.08, H15 1.08
C2: C1 1.32, Cl3 1.74, C4 1.49
Cl3: C2 1.74
C4: C2 1.49, O5 1.42, H16 1.10, H17 1.09
O5: C4 1.42, C6 1.35
C6: O5 1.35, C7 1.35, H18 1.08
C7: C6 1.35, C8 1.46, H19 1.08
C8: C7 1.46, C9 1.40, C13 1.40
C9: C8 1.40, C10 1.39, H20 1.09
C10: C9 1.39, C11 1.39, H21 1.08
C11: C10 1.39, C12 1.40, H22 1.08
C12: C11 1.40, C13 1.39, H23 1.07
C13: C8 1.40, C12 1.39, H24 1.09

Double bonds: C1=C2, C6=C7
Aromatic bonds: C8:C9, C8:C13, C9:C10, C10:C11, C11:C12, C12:C13

SMILES: C=C(Cl)CO/C=C/c1ccccc1


Positions:
N1 2.57 2.24 0.90
C2 2.85 1.05 1.49
O3 3.98 0.58 1.52
C4 1.69 0.33 2.12
C5 0.46 1.08 2.56
C6 0.33 0.38 1.47
C7 -0.39 -0.13 0.34
C8 -1.75 0.16 0.15
C9 -2.43 -0.33 -0.94
C10 -1.78 -1.14 -1.88
N11 -2.45 -1.60 -3.01
C12 -0.42 -1.43 -1.70
C13 0.26 -0.93 -0.60
H14 1.61 2.52 0.75
H15 3.29 2.67 0.35
H16 2.01 -0.56 2.63
H17 0.06 1.71 3.33
H18 -2.27 0.78 0.87
H19 -3.48 -0.10 -1.08
H20 -2.05 -2.41 -3.45
H21 -3.45 -1.67 -2.91
H22 0.09 -2.05 -2.42
H23 1.30 -1.16 -0.46

Bonds of each atom but hydrogen, with their lengths:
N1: C2 1.36, H14 1.01, H15 1.00
C2: N1 1.36, O3 1.22, C4 1.50
O3: C2 1.22
C4: C2 1.50, C5 1.51, C6 1.51, H16 1.07
C5: C4 1.51, C6 1.30, H17 1.07
C6: C4 1.51, C5 1.30, C7 1.43
C7: C6 1.43, C8 1.40, C13 1.40
C8: C7 1.40, C9 1.37, H18 1.08
C9: C8 1.37, C10 1.40, H19 1.08
C10: C9 1.40, N11 1.39, C12 1.40
N11: C10 1.39, H20 1.00, H21 1.01
C12: C10 1.40, C13 1.39, H22 1.08
C13: C7 1.40, C12 1.39, H23 1.07

Double bonds: C2=O3, C5=C6
Aromatic bonds: C7:C8, C7:C13, C8:C9, C9:C10, C10:C12, C12:C13

SMILES: NC(=O)[C@H]1C=C1c1ccc(N)cc1